Calculated enthalpies of isomers (isolated molecules, 298.15 K)

C4H12SSi (±0.3 kcal/mol):

| isomer | enthalpy above the lowest of these (kcal/mol) |
| --- | --- |
| CCCSC[SiH3] | 32.1 |
| CC[SiH2]CSC | 25.1 |
| C[Si](C)(C)CS | 0.0 |

C11H10F2O (±0.2 kcal/mol):

| isomer | enthalpy above the lowest of these (kcal/mol) |
| --- | --- |
| C=C[C@@H](F)O/C=C/c1ccc(F)cc1 | 0.7 |
| C=C[C@@H](F)O/C=C\c1ccc(F)cc1 | 0.0 |

C6H11NO2 (±0.4 kcal/mol):

| isomer | enthalpy above the lowest of these (kcal/mol) |
| --- | --- |
| C[C@@H](/C=N/O)OC1CC1 | 66.5 |
| O=[N+]([O-])CC1CCCC1 | 56.0 |
| C1C[C@@H]2NCO[C@@H]2CO1 | 19.5 |
| COC(=O)[C@@H]1C[C@]1(C)N | 9.0 |
| COC(=O)[C@@H]1CCCN1 | 0.0 |

C11H19BN4O4 (±0.9 kcal/mol):

| isomer | enthalpy above the lowest of these (kcal/mol) |
| --- | --- |
| NCO[C@@H](c1nccnn1)[C@@H]1C[C@@H](B(O)O)CC[C@H]1O | 91.3 |
| CC(=O)N(CCn1cc(C(C)C)nc1C(N)=O)B(O)O | 0.0 |

C3H5NO3 (±0.17 kcal/mol):

| isomer | enthalpy above the lowest of these (kcal/mol) |
| --- | --- |
| C/C(=N/O)C(=O)O | 3.8 |
| C/C(=N\O)C(=O)O | 0.0 |

C12H22O3S (±0.3 kcal/mol):

| isomer | enthalpy above the lowest of these (kcal/mol) |
| --- | --- |
| CO[C@@]1(CCC2CCCC2)SCO[C@@H]1CO | 0.8 |
| CO[C@@]1(CCC2CCCC2)SCO[C@H]1CO | 0.0 |

C13H21N3O2S2 (±0.3 kcal/mol):

| isomer | enthalpy above the lowest of these (kcal/mol) |
| --- | --- |
| Nc1scc(S[C@@]23CCC[C@H](O)[C@@H]2CCNC3)c1NO | 3.9 |
| Nc1scc(S[C@@]23CCC[C@@H](O)[C@H]2CCNC3)c1NO | 2.6 |
| Nc1scc(S[C@@]23CCC[C@@H](O)[C@@H]2CCNC3)c1NO | 1.9 |
| Nc1scc(S[C@@]23CCC[C@H](O)[C@H]2CCNC3)c1NO | 0.0 |

C5H11BO4 (±0.2 kcal/mol):

| isomer | enthalpy above the lowest of these (kcal/mol) |
| --- | --- |
| OCC/C=C(/O)CB(O)O | 1.9 |
| OCC/C=C(\O)CB(O)O | 0.0 |